**Computed electron affinities of radicals (gas phase, 298.15 K, from a machine-learned potential, ±0.8 kcal/mol)**

radical,anion,electron affinity (kcal/mol)
C=C(C)c1cc(-c2ccc([NH])cc2)on1,C=C(C)c1cc(-c2ccc([NH-])cc2)on1,51.3
[CH2]C(=O)NC1(NC(=O)NC2CCCSCS2)CCc2nc[nH]c21,[CH2-]C(=O)NC1(NC(=O)NC2CCCSCS2)CCc2nc[nH]c21,56.4
CC(=O)NC1(NC(=O)NC2CCCSCS2)CCC2=C1[N]C=N2,CC(=O)NC1(NC(=O)NC2CCCSCS2)CCc2nc[n-]c21,66.8
CC(=O)NC1(NC(=O)[N]C2CCCSCS2)CCc2nc[nH]c21,CC(=O)NC1(NC(=O)[N-]C2CCCSCS2)CCc2nc[nH]c21,75.9
CC(=O)NC1([N]C(=O)NC2CCCSCS2)CCc2nc[nH]c21,CC(=O)NC1([N-]C(=O)NC2CCCSCS2)CCc2nc[nH]c21,80.3
CC(=O)[N]C1(NC(=O)NC2CCCSCS2)CCc2nc[nH]c21,CC(=O)[N-]C1(NC(=O)NC2CCCSCS2)CCc2nc[nH]c21,81.5